A distorted molecule: calculated positions (Å) and forces (eV/Å, ±0.009); atoms in the order of the SMILES, hydrogens last

N#C[C@H]1C(=O)OC[C@@H]1c1ccccc1:

Energy above the relaxed shape: 0.697 eV

{"atoms": ["N", "C", "C", "C", "O", "O", "C", "C", "C", "C", "C", "C", "C", "C", "H", "H", "H", "H", "H", "H", "H", "H", "H"],
 "positions": [[3.548, -0.156, 1.136], [2.583, 0.469, 1.007], [1.35, 1.208, 0.796], [1.573, 2.709, 0.574], [2.386, 3.411, 1.086], [0.656, 3.148, -0.318], [-0.202, 2.078, -0.741], [0.567, 0.787, -0.455], [-0.281, -0.444, -0.307], [-1.335, -0.491, 0.609], [-2.098, -1.643, 0.748], [-1.889, -2.872, -0.014], [-0.771, -2.727, -0.939], [-0.009, -1.572, -1.078], [0.721, 1.107, 1.686], [-0.416, 2.218, -1.795], [-1.13, 2.129, -0.172], [1.288, 0.631, -1.259], [-1.563, 0.371, 1.224], [-2.909, -1.666, 1.461], [-2.41, -3.661, 0.084], [-0.544, -3.595, -1.541], [0.812, -1.549, -1.783]],
 "forces": [[-0.092, 0.062, -0.014], [0.108, -0.069, 0.015], [-0.032, 0.0, 0.029], [-0.018, -0.001, -0.02], [-0.006, 0.004, 0.001], [0.034, 0.001, 0.015], [-0.038, -0.006, 0.007], [0.029, 0.001, -0.038], [0.015, 0.011, 0.004], [0.05, -0.389, -0.223], [-0.561, -2.349, -0.6], [6.283, 9.464, -1.185], [-1.883, -1.315, 1.056], [-0.346, -0.067, 0.28], [0.014, 0.004, -0.017], [0.001, 0.003, 0.001], [0.005, 0.002, -0.007], [-0.008, -0.001, 0.014], [-0.046, -0.065, 0.01], [-0.045, 0.217, 0.143], [-3.621, -5.483, 0.677], [0.195, 0.036, -0.157], [-0.041, -0.058, 0.007]]}